**Computed isomers of C22H33N (gas phase, 298.15 K, ±0.3 kcal/mol)**

| isomer | ΔH relative to the lowest isomer listed (kcal/mol) |
| --- | --- |
| c1ccc2c(c1)CCC[C@H]2CC[C@@H]1CCCC[C@H]2CNCC[C@H]12 | 0.0 |
| c1ccc2c(c1)CCC[C@H]2CC[C@H]1CCCC[C@@H]2CNCC[C@@H]12 | 0.2 |
| c1ccc2c(c1)CCC[C@H]2CC[C@H]1CCCC[C@@H]2CNCC[C@H]12 | 1.7 |
| c1ccc2c(c1)CCC[C@H]2CC[C@H]1CCCC[C@H]2CNCC[C@@H]12 | 3.6 |